Bond strengths (calculated, isolated molecules, 298.15 K, from a machine-learned potential, ±0.4 kcal/mol):

C=CC(CC#N)OC=N:

{"bond": "C-C", "radicals_formed": "[CH2]C(C=C)OC=N + [C]#N", "bond_dissociation_enthalpy_kcal_per_mol": 121.8}
{"bond": "C-H", "radicals_formed": "[CH]=CC(CC#N)OC=N + [H]", "bond_dissociation_enthalpy_kcal_per_mol": 111.4}
{"bond": "C-H", "radicals_formed": "C=[C]C(CC#N)OC=N + [H]", "bond_dissociation_enthalpy_kcal_per_mol": 110.4}
{"bond": "C-H", "radicals_formed": "C=CC(CC#N)O[C]=N + [H]", "bond_dissociation_enthalpy_kcal_per_mol": 101.9}
{"bond": "C-C", "radicals_formed": "[CH]=C + N#CC[CH]OC=N", "bond_dissociation_enthalpy_kcal_per_mol": 100.3}
{"bond": "C-O", "radicals_formed": "C=CC([O])CC#N + [CH]=N", "bond_dissociation_enthalpy_kcal_per_mol": 100.1}
{"bond": "N-H", "radicals_formed": "C=CC(CC#N)OC=[N] + [H]", "bond_dissociation_enthalpy_kcal_per_mol": 99.9}
{"bond": "C-H", "radicals_formed": "C=CC([CH]C#N)OC=N + [H]", "bond_dissociation_enthalpy_kcal_per_mol": 94.8}
{"bond": "C-H", "radicals_formed": "C=C[C](CC#N)OC=N + [H]", "bond_dissociation_enthalpy_kcal_per_mol": 86.1}
{"bond": "C-O", "radicals_formed": "C=C[CH]CC#N + N=C[O]", "bond_dissociation_enthalpy_kcal_per_mol": 68.6}
{"bond": "C-C", "radicals_formed": "C=C[CH]OC=N + [CH2]C#N", "bond_dissociation_enthalpy_kcal_per_mol": 67.5}

C=CCSCN:

{"bond": "C-H", "radicals_formed": "[CH]=CCSCN + [H]", "bond_dissociation_enthalpy_kcal_per_mol": 111.1}
{"bond": "C-H", "radicals_formed": "C=[C]CSCN + [H]", "bond_dissociation_enthalpy_kcal_per_mol": 109.4}
{"bond": "N-H", "radicals_formed": "C=CCSC[NH] + [H]", "bond_dissociation_enthalpy_kcal_per_mol": 100.5}
{"bond": "C-C", "radicals_formed": "[CH]=C + [CH2]SCN", "bond_dissociation_enthalpy_kcal_per_mol": 93.9}
{"bond": "C-H", "radicals_formed": "C=CCS[CH]N + [H]", "bond_dissociation_enthalpy_kcal_per_mol": 90.0}
{"bond": "C-H", "radicals_formed": "C=C[CH]SCN + [H]", "bond_dissociation_enthalpy_kcal_per_mol": 82.1}
{"bond": "C-N", "radicals_formed": "[CH2]SCC=C + [NH2]", "bond_dissociation_enthalpy_kcal_per_mol": 80.3}
{"bond": "C-S", "radicals_formed": "C=CC[S] + [CH2]N", "bond_dissociation_enthalpy_kcal_per_mol": 69.5}
{"bond": "C-S", "radicals_formed": "[CH2]C=C + NC[S]", "bond_dissociation_enthalpy_kcal_per_mol": 60.4}